Relaxed molecules: calculated positions (Å); atoms in the order of the SMILES, hydrogens last

C[Si](C)(C)COCOCB(O)O

atom x y z
C1 -2.974 0.431 1.733
Si2 -1.484 -0.617 1.322
C3 -1.127 -1.828 2.694
C4 -1.734 -1.517 -0.292
C5 -0.009 0.539 1.119
O6 1.144 -0.255 0.822
C7 2.253 0.508 0.457
O8 2.090 1.162 -0.770
C9 1.964 0.263 -1.876
B10 1.809 1.133 -3.183
O11 1.671 0.508 -4.381
O12 1.811 2.489 -3.111
H13 -2.838 0.965 2.674
H14 -3.167 1.169 0.953
H15 -3.868 -0.187 1.830
H16 -0.217 -2.387 2.479
H17 -1.943 -2.542 2.811
H18 -0.992 -1.316 3.647
H19 -0.833 -2.067 -0.564
H20 -2.557 -2.230 -0.227
H21 -1.959 -0.821 -1.102
H22 0.175 1.131 2.026
H23 -0.196 1.250 0.305
H24 2.440 1.298 1.187
H25 3.090 -0.191 0.408
H26 1.102 -0.396 -1.733
H27 2.846 -0.384 -1.934
H28 1.584 1.135 -5.103
H29 1.921 2.761 -2.194

Bonds of each atom but hydrogen, with their lengths:
C1: Si2 1.867, H13 1.090, H14 1.091, H15 1.091
Si2: C1 1.867, C3 1.864, C4 1.865, C5 1.885
C3: Si2 1.864, H16 1.089, H17 1.091, H18 1.090
C4: Si2 1.865, H19 1.090, H20 1.091, H21 1.091
C5: Si2 1.885, O6 1.431, H22 1.099, H23 1.097
O6: C5 1.431, C7 1.395
C7: O6 1.395, O8 1.400, H24 1.092, H25 1.092
O8: C7 1.400, C9 1.431
C9: O8 1.431, B10 1.578, H26 1.094, H27 1.095
B10: C9 1.578, O11 1.358, O12 1.358
O11: B10 1.358, H28 0.960
O12: B10 1.358, H29 0.963

Angles: C1–Si2–C3 111°, C1–Si2–C4 111°, C1–Si2–C5 108°, C3–Si2–C4 110°, C3–Si2–C5 109°, C4–Si2–C5 108°, Si2–C5–O6 108°, C5–O6–C7 113°, O6–C7–O8 113°, C7–O8–C9 113°, O8–C9–B10 108°, C9–B10–O11 119°, C9–B10–O12 120°, O11–B10–O12 120°

CP(C)C/C(O)=N/O

atom x y z
C1 -0.731 -1.668 -1.123
P2 1.009 -1.297 -0.675
C3 0.890 -1.424 1.151
C4 1.062 0.556 -0.866
C5 -0.023 1.326 -0.213
O6 -1.167 1.429 -0.911
N7 0.149 1.828 0.954
O8 -1.061 2.468 1.350
H9 -0.900 -2.734 -0.974
H10 -1.450 -1.106 -0.529
H11 -0.895 -1.443 -2.176
H12 0.776 -2.474 1.417
H13 1.810 -1.056 1.603
H14 0.052 -0.855 1.553
H15 1.063 0.776 -1.933
H16 2.017 0.876 -0.453
H17 -1.778 1.943 -0.366
H18 -0.821 2.854 2.193

Bonds of each atom but hydrogen, with their lengths:
C1: P2 1.835, H9 1.090, H10 1.089, H11 1.089
P2: C1 1.835, C3 1.834, C4 1.864
C3: P2 1.834, H12 1.089, H13 1.089, H14 1.090
C4: P2 1.864, C5 1.482, H15 1.089, H16 1.089
C5: C4 1.482, O6 1.344, N7 1.282
O6: C5 1.344, H17 0.967
N7: C5 1.282, O8 1.425
O8: N7 1.425, H18 0.958

Double bond: C5=N7

Angles: C1–P2–C3 100°, C1–P2–C4 102°, C3–P2–C4 100°, P2–C4–C5 117°, C4–C5–O6 116°, C4–C5–N7 120°, O6–C5–N7 124°, C5–N7–O8 108°

Nc1ccc(/C(=C/C(F)(F)F)C2CC2)cc1

atom x y z
N1 -1.577 -3.352 -2.596
C2 -1.076 -2.363 -1.749
C3 -1.874 -1.815 -0.744
C4 -1.354 -0.875 0.134
C5 -0.028 -0.454 0.036
C6 0.517 0.546 0.992
C7 0.833 0.132 2.227
C8 1.356 1.015 3.310
F9 2.540 1.576 3.009
F10 0.527 2.029 3.612
F11 1.536 0.314 4.436
C12 0.644 1.953 0.550
C13 0.898 2.299 -0.900
C14 -0.446 2.559 -0.305
C15 0.767 -1.008 -0.968
C16 0.255 -1.951 -1.847
H17 -2.576 -3.333 -2.713
H18 -1.105 -3.420 -3.483
H19 -2.905 -2.131 -0.648
H20 -1.984 -0.461 0.910
H21 0.719 -0.905 2.506
H22 1.094 2.624 1.264
H23 1.551 3.138 -1.082
H24 0.976 1.488 -1.606
H25 -1.252 1.907 -0.605
H26 -0.730 3.576 -0.083
H27 1.803 -0.709 -1.053
H28 0.893 -2.381 -2.608

Bonds of each atom but hydrogen, with their lengths:
N1: C2 1.395, H17 1.006, H18 1.007
C2: N1 1.395, C3 1.395, C16 1.397
C3: C2 1.395, C4 1.387, H19 1.083
C4: C3 1.387, C5 1.395, H20 1.082
C5: C4 1.395, C6 1.487, C15 1.395
C6: C5 1.487, C7 1.340, C12 1.480
C7: C6 1.340, C8 1.492, H21 1.080
C8: C7 1.492, F9 1.344, F10 1.344, F11 1.339
F9: C8 1.344
F10: C8 1.344
F11: C8 1.339
C12: C6 1.480, C13 1.512, C14 1.512, H22 1.078
C13: C12 1.512, C14 1.493, H23 1.079, H24 1.078
C14: C12 1.512, C13 1.493, H25 1.079, H26 1.079
C15: C5 1.395, C16 1.387, H27 1.082
C16: C2 1.397, C15 1.387, H28 1.082

Double bond: C6=C7
Aromatic bonds: C2:C3, C2:C16, C3:C4, C4:C5, C5:C15, C15:C16

Angles: N1–C2–C3 121°, N1–C2–C16 121°, C3–C2–C16 119°, C2–C3–C4 120°, C3–C4–C5 121°, C4–C5–C6 120°, C4–C5–C15 118°, C6–C5–C15 121°, C5–C6–C7 118°, C5–C6–C12 119°, C7–C6–C12 123°, C6–C7–C8 125°, C7–C8–F9 113°, C7–C8–F10 113°, C7–C8–F11 110°, F9–C8–F10 106°, F9–C8–F11 107°, F10–C8–F11 107°, C6–C12–C13 121°, C6–C12–C14 119°, C13–C12–C14 59°, C12–C13–C14 60°, C12–C14–C13 60°, C5–C15–C16 121°, C2–C16–C15 121°

CC(=O)OCCCC(C)C

atom x y z
C1 -0.475 -3.925 1.305
C2 0.119 -2.722 1.976
O3 0.367 -2.626 3.150
O4 0.344 -1.738 1.088
C5 0.913 -0.538 1.643
C6 1.062 0.461 0.520
C7 -0.272 0.883 -0.081
C8 -0.174 2.019 -1.095
C9 -1.569 2.444 -1.540
C10 0.668 1.633 -2.307
H11 0.194 -4.281 0.526
H12 -1.417 -3.653 0.832
H13 -0.639 -4.702 2.043
H14 0.250 -0.167 2.426
H15 1.869 -0.784 2.101
H16 1.577 1.336 0.924
H17 1.712 0.034 -0.245
H18 -0.938 1.193 0.730
H19 -0.747 0.020 -0.558
H20 0.305 2.871 -0.602
H21 -2.072 1.619 -2.047
H22 -2.183 2.739 -0.689
H23 -1.523 3.284 -2.233
H24 0.681 2.439 -3.041
H25 0.249 0.748 -2.791
H26 1.699 1.412 -2.038

Bonds of each atom but hydrogen, with their lengths:
C1: C2 1.500, H11 1.087, H12 1.089, H13 1.084
C2: C1 1.500, O3 1.204, O4 1.344
O3: C2 1.204
O4: C2 1.344, C5 1.439
C5: O4 1.439, C6 1.510, H14 1.091, H15 1.088
C6: C5 1.510, C7 1.523, H16 1.093, H17 1.091
C7: C6 1.523, C8 1.526, H18 1.094, H19 1.094
C8: C7 1.526, C9 1.525, C10 1.525, H20 1.095
C9: C8 1.525, H21 1.091, H22 1.090, H23 1.090
C10: C8 1.525, H24 1.090, H25 1.092, H26 1.088

Double bond: C2=O3

Angles: C1–C2–O3 126°, C1–C2–O4 111°, O3–C2–O4 123°, C2–O4–C5 115°, O4–C5–C6 108°, C5–C6–C7 113°, C6–C7–C8 114°, C7–C8–C9 110°, C7–C8–C10 112°, C9–C8–C10 110°

C/N=C(/CCCl)[N+](=O)[O-]

atom x y z
C1 -1.760 -1.837 -0.295
N2 -0.701 -1.226 0.488
C3 0.078 -0.357 0.039
C4 1.203 0.266 0.801
C5 1.176 1.783 0.778
Cl6 -0.319 2.410 1.523
N7 -0.003 0.136 -1.388
O8 -1.088 0.496 -1.809
O9 1.046 0.129 -2.018
H10 -1.589 -1.816 -1.371
H11 -1.867 -2.864 0.040
H12 -2.686 -1.307 -0.083
H13 1.134 -0.104 1.819
H14 2.148 -0.061 0.365
H15 2.009 2.184 1.345
H16 1.217 2.176 -0.235

Bonds of each atom but hydrogen, with their lengths:
C1: N2 1.452, H10 1.090, H11 1.086, H12 1.088
N2: C1 1.452, C3 1.250
C3: N2 1.250, C4 1.495, N7 1.512
C4: C3 1.495, C5 1.517, H13 1.085, H14 1.091
C5: C4 1.517, Cl6 1.784, H15 1.085, H16 1.087
Cl6: C5 1.784
N7: C3 1.512, O8 1.218, O9 1.224
O8: N7 1.218
O9: N7 1.224

Double bonds: N2=C3, N7=O8

Angles: C1–N2–C3 124°, N2–C3–C4 125°, N2–C3–N7 122°, C4–C3–N7 113°, C3–C4–C5 113°, C4–C5–Cl6 111°, C3–N7–O8 118°, C3–N7–O9 116°, O8–N7–O9 126°

N#Cc1ccc([C@H]2C=CCC[C@H]2F)cc1

atom x y z
N1 0.333 5.560 -1.748
C2 0.342 4.419 -1.542
C3 0.349 3.009 -1.284
C4 -0.001 2.110 -2.294
C5 0.010 0.749 -2.034
C6 0.363 0.259 -0.775
C7 0.325 -1.234 -0.521
C8 1.289 -1.675 0.548
C9 0.911 -2.040 1.776
C10 -0.515 -2.054 2.243
C11 -1.445 -1.337 1.267
C12 -1.075 -1.723 -0.145
F13 -2.007 -1.206 -1.037
C14 0.716 1.168 0.223
C15 0.710 2.534 -0.023
H16 -0.277 2.482 -3.269
H17 -0.269 0.055 -2.814
H18 0.598 -1.725 -1.459
H19 2.340 -1.678 0.287
H20 1.668 -2.358 2.483
H21 -0.583 -1.598 3.231
H22 -0.835 -3.093 2.369
H23 -1.353 -0.254 1.372
H24 -2.484 -1.600 1.453
H25 -1.105 -2.809 -0.255
H26 1.008 0.805 1.198
H27 0.985 3.235 0.752

Bonds of each atom but hydrogen, with their lengths:
N1: C2 1.159
C2: N1 1.159, C3 1.433
C3: C2 1.433, C4 1.397, C15 1.395
C4: C3 1.397, C5 1.386, H16 1.079
C5: C4 1.386, C6 1.396, H17 1.081
C6: C5 1.396, C7 1.515, C14 1.395
C7: C6 1.515, C8 1.506, C12 1.530, H18 1.093
C8: C7 1.506, C9 1.336, H19 1.083
C9: C8 1.336, C10 1.501, H20 1.084
C10: C9 1.501, C11 1.527, H21 1.090, H22 1.094
C11: C10 1.527, C12 1.510, H23 1.092, H24 1.088
C12: C7 1.530, C11 1.510, F13 1.390, H25 1.092
F13: C12 1.390
C14: C6 1.395, C15 1.388, H26 1.081
C15: C3 1.395, C14 1.388, H27 1.081

Double bond: C8=C9
Triple bond: N1#C2
Aromatic bonds: C3:C4, C3:C15, C4:C5, C5:C6, C6:C14, C14:C15

Angles: N1–C2–C3 180°, C2–C3–C4 120°, C2–C3–C15 120°, C4–C3–C15 120°, C3–C4–C5 120°, C4–C5–C6 121°, C5–C6–C7 119°, C5–C6–C14 119°, C7–C6–C14 122°, C6–C7–C8 113°, C6–C7–C12 112°, C8–C7–C12 109°, C7–C8–C9 123°, C8–C9–C10 124°, C9–C10–C11 112°, C10–C11–C12 109°, C7–C12–C11 112°, C7–C12–F13 110°, C11–C12–F13 110°, C6–C14–C15 121°, C3–C15–C14 120°

CN(/C=C/C#N)CF

atom x y z
C1 -0.867 -0.057 1.354
N2 -0.660 -0.151 -0.077
C3 0.511 0.322 -0.605
C4 1.461 0.999 0.072
C5 2.602 1.500 -0.611
N6 3.540 1.915 -1.152
C7 -1.350 -1.158 -0.780
F8 -0.839 -2.427 -0.503
H9 -1.861 -0.428 1.589
H10 -0.132 -0.646 1.906
H11 -0.798 0.983 1.669
H12 0.636 0.140 -1.664
H13 1.398 1.186 1.132
H14 -2.395 -1.177 -0.482
H15 -1.248 -1.000 -1.851

Bonds of each atom but hydrogen, with their lengths:
C1: N2 1.449, H9 1.087, H10 1.092, H11 1.089
N2: C1 1.449, C3 1.369, C7 1.409
C3: N2 1.369, C4 1.349, H12 1.082
C4: C3 1.349, C5 1.421, H13 1.078
C5: C4 1.421, N6 1.160
N6: C5 1.160
C7: N2 1.409, F8 1.396, H14 1.087, H15 1.087
F8: C7 1.396

Double bond: C3=C4
Triple bond: C5#N6

Angles: C1–N2–C3 119°, C1–N2–C7 118°, C3–N2–C7 118°, N2–C3–C4 126°, C3–C4–C5 120°, C4–C5–N6 179°, N2–C7–F8 112°

COO[C@H](C)CCOC(C)=O

atom x y z
C1 2.088 0.177 -2.348
O2 1.631 1.440 -1.908
O3 1.524 1.321 -0.467
C4 0.130 1.301 -0.158
C5 -0.496 2.662 -0.374
C6 0.061 0.847 1.288
C7 0.584 -0.558 1.506
O8 -0.138 -1.520 0.714
C9 -1.318 -1.923 1.220
C10 -1.983 -2.909 0.306
O11 -1.766 -1.531 2.267
H12 1.377 -0.610 -2.090
H13 2.166 0.266 -3.430
H14 3.064 -0.051 -1.922
H15 -0.348 0.556 -0.801
H16 -0.038 3.394 0.290
H17 -1.565 2.623 -0.168
H18 -0.352 2.984 -1.402
H19 -0.973 0.908 1.630
H20 0.648 1.533 1.903
H21 1.612 -0.646 1.170
H22 0.508 -0.836 2.554
H23 -1.300 -3.724 0.079
H24 -2.234 -2.418 -0.633
H25 -2.883 -3.287 0.776

Bonds of each atom but hydrogen, with their lengths:
C1: O2 1.413, H12 1.092, H13 1.088, H14 1.089
O2: C1 1.413, O3 1.450
O3: O2 1.450, C4 1.428
C4: O3 1.428, C5 1.514, C6 1.517, H15 1.094
C5: C4 1.514, H16 1.089, H17 1.089, H18 1.087
C6: C4 1.517, C7 1.515, H19 1.091, H20 1.092
C7: C6 1.515, O8 1.440, H21 1.085, H22 1.087
O8: C7 1.440, C9 1.346
C9: O8 1.346, C10 1.500, O11 1.204
C10: C9 1.500, H23 1.087, H24 1.089, H25 1.083
O11: C9 1.204

Double bond: C9=O11

Angles: C1–O2–O3 105°, O2–O3–C4 107°, O3–C4–C5 111°, O3–C4–C6 105°, C5–C4–C6 113°, C4–C6–C7 114°, C6–C7–O8 112°, C7–O8–C9 116°, O8–C9–C10 111°, O8–C9–O11 124°, C10–C9–O11 125°